Reaction enthalpies from bond strengths (calculated, gas phase, 298.15 K, bond dissociation enthalpies in kcal/mol, ±0.5 kcal/mol):

COC(=O)c1ncccc1F + C → COC + O=Cc1ncccc1F: ΔH 27.6 kcal/mol
  broken: O-C in COC(=O)c1ncccc1F 98.8, C-H in C 104.7
  formed: O-C in COC 83.5, C-H in O=Cc1ncccc1F 92.4